Electron affinities of radicals (computed, gas phase, 298.15 K, ±0.6 kcal/mol)

| radical | anion | electron affinity (kcal/mol) |
| --- | --- | --- |
| C=C[CH]C(=O)C=CC(O)c1ccc(OC)cc1 | C=C[CH-]C(=O)C=CC(O)c1ccc(OC)cc1 | 59.0 |
| C=CCC(=O)C=CC([O])c1ccc(OC)cc1 | C=CCC(=O)C=CC([O-])c1ccc(OC)cc1 | 63.6 |